Calculated geometry and vibrations (gas phase, Å, at the energy minimum):

C#C/C=C\C=N/c1cccs1, C9H7NS:

Harmonic vibrations (cm^-1): 34, 50, 98, 123, 212, 246, 288, 311, 405, 476, 515, 561, 585, 626, 639, 656, 700, 712, 749, 774, 797, 836, 868, 910, 933, 963, 998, 1060, 1098, 1127, 1171, 1232, 1260, 1374, 1393, 1434, 1468, 1550, 1613, 1647, 2154, 3142, 3179, 3206, 3214, 3227, 3256, 3460
Zero-point energy: 342.9 kJ/mol
Entropy at 298.15 K (vibrations below 60 cm^-1 counted as 60): 422.5 J/(mol K)
Rotational constants (GHz): 3.207, 0.424, 0.391

18
C9H7NS
C -0.825 0.689 -4.469
C -0.328 0.077 -3.555
C 0.267 -0.673 -2.501
C 0.346 -0.254 -1.222
C -0.112 1.061 -0.798
N -0.186 1.519 0.401
C 0.047 0.690 1.493
C -0.427 -0.567 1.785
C -0.041 -1.005 3.080
C 0.713 -0.080 3.745
S 0.934 1.345 2.821
H -1.265 1.233 -5.268
H 0.669 -1.641 -2.768
H 0.804 -0.898 -0.486
H -0.379 1.755 -1.590
H -1.060 -1.125 1.113
H -0.311 -1.962 3.497
H 1.155 -0.164 4.723

C#C/C=C\C=N\c1cccs1, C9H7NS:

Harmonic vibrations (cm^-1): 30, 63, 99, 138, 173, 252, 283, 331, 355, 435, 491, 541, 586, 606, 630, 656, 701, 705, 759, 785, 798, 832, 873, 914, 935, 983, 996, 1066, 1098, 1144, 1201, 1232, 1268, 1351, 1389, 1430, 1456, 1548, 1614, 1646, 2153, 3078, 3184, 3206, 3213, 3226, 3256, 3459
Zero-point energy: 341.9 kJ/mol
Entropy at 298.15 K (vibrations below 60 cm^-1 counted as 60): 425.1 J/(mol K)
Rotational constants (GHz): 2.563, 0.422, 0.368

18
C9H7NS
C -2.627 -2.215 2.061
C -1.661 -1.656 2.524
C -0.533 -1.013 3.107
C 0.376 -0.302 2.410
C 0.310 -0.104 0.980
N 1.207 0.602 0.390
C 1.074 0.823 -0.975
C -0.034 0.843 -1.790
C 0.290 1.156 -3.133
C 1.629 1.372 -3.316
S 2.503 1.218 -1.856
H -3.473 -2.707 1.649
H -0.421 -1.115 4.178
H 1.208 0.160 2.923
H -0.513 -0.575 0.440
H -1.038 0.675 -1.431
H -0.436 1.225 -3.928
H 2.140 1.613 -4.232

C#CC/C=C/C=N, C6H7N:

Harmonic vibrations (cm^-1): 103, 104, 156, 226, 271, 322, 383, 521, 650, 651, 662, 718, 866, 889, 968, 1004, 1053, 1090, 1102, 1235, 1241, 1281, 1334, 1366, 1422, 1469, 1654, 1713, 2182, 3033, 3041, 3063, 3148, 3190, 3464, 3474
Zero-point energy: 293.4 kJ/mol
Entropy at 298.15 K (vibrations below 60 cm^-1 counted as 60): 358.3 J/(mol K)
Rotational constants (GHz): 6.137, 1.288, 1.071

14
C6H7N
C 2.812 -0.501 -1.002
C 1.792 -1.042 -0.660
C 0.551 -1.687 -0.242
C -0.535 -0.736 0.172
C -0.447 0.597 0.172
C -1.563 1.435 0.590
N -1.464 2.709 0.585
H 3.714 -0.030 -1.305
H 0.763 -2.368 0.586
H 0.182 -2.316 -1.055
H -1.461 -1.205 0.489
H 0.458 1.102 -0.140
H -2.470 0.910 0.902
H -2.333 3.132 0.905

C#CC/C=C/C=N\Br, C6H6BrN:

Harmonic vibrations (cm^-1): 46, 64, 147, 156, 203, 268, 320, 375, 460, 508, 630, 655, 665, 678, 781, 895, 929, 967, 1008, 1053, 1150, 1240, 1258, 1325, 1343, 1373, 1465, 1630, 1696, 2184, 3034, 3064, 3099, 3152, 3206, 3462
Zero-point energy: 266.1 kJ/mol
Entropy at 298.15 K (vibrations below 60 cm^-1 counted as 60): 400.6 J/(mol K)
Rotational constants (GHz): 2.556, 0.615, 0.497

14
C6H6BrN
C 1.643 -0.805 -2.223
C 1.234 0.170 -1.645
C 0.727 1.337 -0.932
C -0.155 1.011 0.237
C -0.482 -0.224 0.637
C -1.346 -0.415 1.789
N -1.787 -1.480 2.347
Br -1.228 -3.108 1.551
H 2.008 -1.660 -2.736
H 1.567 1.942 -0.583
H 0.172 1.973 -1.626
H -0.543 1.867 0.780
H -0.109 -1.093 0.115
H -1.700 0.485 2.290